Bond strengths of CC(C)(N)n1cncn1, calculated (gas phase, 298.15 K, some bonds left out, from a machine-learned potential, ±2 kJ/mol)

{"bond": "C-C", "radicals_formed": "[CH3] (methyl radical) + C[C](N)n1cncn1", "bond_dissociation_enthalpy_kj_per_mol": 337.2}
{"bond": "C-N", "radicals_formed": "C[C](C)n1cncn1 + [NH2] (amino radical)", "bond_dissociation_enthalpy_kj_per_mol": 347.8}
{"bond": "C-N", "radicals_formed": "C[C](C)N + C1=NC=N[N]1", "bond_dissociation_enthalpy_kj_per_mol": 387.3}
{"bond": "C-H", "radicals_formed": "[CH2]C(C)(N)n1cncn1 + [H] (hydrogen atom)", "bond_dissociation_enthalpy_kj_per_mol": 432.4}
{"bond": "N-H", "radicals_formed": "CC(C)([NH])n1cncn1 + [H] (hydrogen atom)", "bond_dissociation_enthalpy_kj_per_mol": 423.6}
{"bond": "C-H", "radicals_formed": "CC(C)(N)n1cn[c]n1 + [H] (hydrogen atom)", "bond_dissociation_enthalpy_kj_per_mol": 493.7}